# Vibrations (calculated, gas phase, harmonic)

## C[S@](=O)[C@H]1N[C@@H]1c1ccco1, C7H9NO2S

Vibrational wavenumbers, cm⁻¹: 43, 66, 86, 119, 188, 214, 241, 278, 345, 387, 445, 528, 610, 648, 693, 704, 745, 760, 832, 882, 890, 902, 912, 951, 960, 971, 1023, 1048, 1077, 1098, 1106, 1143, 1173, 1221, 1239, 1268, 1271, 1312, 1334, 1402, 1454, 1469, 1471, 1553, 1654, 3044, 3149, 3154, 3161, 3167, 3261, 3276, 3293, 3420
Zero-point energy: 405 kJ/mol
Entropy at 298.15 K (vibrations below 60 cm^-1 counted as 60): 428.8 J/(mol K)
Rotational constants (GHz): 3.023, 0.457, 0.439

## C[S@](=O)[C@@H]1N[C@H]1c1ccco1, C7H9NO2S

Vibrational wavenumbers, cm⁻¹: 43, 68, 76, 126, 187, 205, 226, 310, 329, 404, 448, 492, 610, 647, 698, 705, 743, 759, 832, 882, 888, 902, 914, 947, 962, 972, 1022, 1044, 1082, 1103, 1107, 1145, 1173, 1214, 1237, 1264, 1270, 1313, 1335, 1401, 1451, 1463, 1471, 1553, 1654, 3043, 3148, 3151, 3162, 3163, 3262, 3277, 3294, 3446
Zero-point energy: 404 kJ/mol
Entropy at 298.15 K (vibrations below 60 cm^-1 counted as 60): 429.6 J/(mol K)
Rotational constants (GHz): 2.513, 0.517, 0.465

## CS[C@H]1N[C@@H]1Br, C3H6BrNS

Vibrational wavenumbers, cm⁻¹: 57, 122, 173, 190, 267, 306, 440, 663, 733, 759, 836, 902, 978, 998, 1021, 1102, 1129, 1184, 1261, 1285, 1347, 1371, 1476, 1494, 3049, 3142, 3153, 3153, 3210, 3509
Zero-point energy: 235 kJ/mol
Entropy at 298.15 K (vibrations below 60 cm^-1 counted as 60): 368.0 J/(mol K)
Rotational constants (GHz): 7.371, 0.691, 0.661

## CS[C@H]1N[C@H]1C(C)=O, C5H9NOS

Vibrational wavenumbers, cm⁻¹: 45, 51, 107, 123, 152, 177, 245, 355, 377, 421, 599, 621, 709, 742, 794, 886, 905, 976, 979, 982, 1030, 1080, 1122, 1177, 1194, 1224, 1315, 1338, 1362, 1390, 1424, 1473, 1477, 1484, 1490, 1770, 3043, 3050, 3113, 3140, 3144, 3153, 3161, 3167, 3436
Zero-point energy: 359 kJ/mol
Entropy at 298.15 K (vibrations below 60 cm^-1 counted as 60): 407.1 J/(mol K)
Rotational constants (GHz): 3.189, 1.107, 1.013

## CS[C@H]1N[C@H]1C(F)F, C4H7F2NS

Vibrational wavenumbers, cm⁻¹: 65, 80, 136, 159, 176, 255, 340, 403, 436, 570, 596, 706, 740, 898, 932, 936, 982, 988, 1028, 1101, 1115, 1146, 1184, 1239, 1244, 1341, 1357, 1376, 1380, 1478, 1494, 1504, 3048, 3134, 3139, 3145, 3153, 3166, 3540
Zero-point energy: 297 kJ/mol
Entropy at 298.15 K (vibrations below 60 cm^-1 counted as 60): 389.5 J/(mol K)
Rotational constants (GHz): 2.698, 1.188, 0.932

## CS[C@H]1N[C@@H]1C(F)F, C4H7F2NS

Vibrational wavenumbers, cm⁻¹: 54, 83, 114, 138, 161, 259, 315, 381, 448, 514, 594, 731, 771, 904, 916, 979, 981, 1001, 1048, 1113, 1131, 1140, 1172, 1243, 1270, 1304, 1360, 1364, 1386, 1477, 1490, 1507, 3051, 3111, 3142, 3150, 3152, 3170, 3506
Zero-point energy: 297 kJ/mol
Entropy at 298.15 K (vibrations below 60 cm^-1 counted as 60): 394.5 J/(mol K)
Rotational constants (GHz): 4.463, 0.779, 0.714